**Geometry, computed (gas phase, Å, at the energy minimum)**

O=C(O)[C@@H]1CC[C@@](B(O)O)(S(=O)(=O)c2cnc(O)s2)N1, C8H11BN2O7S2

Rotational constants (GHz): 0.378, 0.260, 0.181

31
C8H11BN2O7S2
O 0.187 3.112 2.414
C -0.338 2.658 1.433
O -1.350 3.272 0.790
C 0.102 1.387 0.757
C 1.275 1.634 -0.201
C 1.243 0.367 -1.049
C -0.279 0.070 -1.168
B -0.822 0.493 -2.618
O -0.575 -0.221 -3.738
O -1.485 1.676 -2.680
S -0.604 -1.694 -1.030
O -2.020 -1.884 -1.092
O 0.258 -2.347 -1.989
C -0.071 -2.163 0.554
C -0.764 -1.997 1.717
N -0.122 -2.419 2.851
C 1.044 -2.897 2.534
O 1.911 -3.397 3.413
S 1.468 -2.890 0.862
N -0.933 0.752 -0.057
H -1.528 4.088 1.275
H 0.422 0.713 1.554
H 2.220 1.782 0.316
H 1.061 2.511 -0.814
H 1.758 -0.442 -0.531
H 1.717 0.484 -2.021
H -0.160 -1.074 -3.557
H -1.769 1.885 -3.572
H -1.750 -1.565 1.773
H 1.492 -3.335 4.281
H -1.586 1.441 -0.407

O=C(O)[C@@H]1CC[C@](B(O)O)(S(=O)(=O)c2cnc(O)s2)N1, C8H11BN2O7S2

Rotational constants (GHz): 0.479, 0.268, 0.212

31
C8H11BN2O7S2
O -0.303 1.699 1.893
C 0.023 2.161 0.830
O 1.028 3.043 0.690
C -0.590 1.807 -0.514
C -1.982 1.200 -0.374
C -1.704 -0.294 -0.230
C -0.511 -0.510 -1.168
B -0.908 -0.852 -2.690
O -2.162 -0.506 -3.082
O -0.025 -1.341 -3.588
S 0.565 -1.816 -0.562
O -0.242 -2.977 -0.324
O 1.681 -1.888 -1.477
C 1.180 -1.276 0.965
C 0.723 -1.687 2.184
N 1.370 -1.159 3.267
C 2.306 -0.358 2.855
O 3.108 0.330 3.670
S 2.498 -0.177 1.153
N 0.248 0.752 -1.113
H 1.413 3.165 1.568
H -0.576 2.701 -1.136
H -2.546 1.386 -1.286
H -2.526 1.604 0.476
H -2.549 -0.916 -0.509
H -1.424 -0.516 0.800
H -2.301 -0.689 -4.015
H 0.803 -1.621 -3.169
H -0.080 -2.393 2.319
H 2.840 0.107 4.569
H 0.643 1.023 -2.001